## Vibrations of COC(=O)C(=O)/C=C/CO, C6H8O4, computed (gas phase, harmonic)

Frequencies (harmonic, cm-1): 24, 54, 93, 122, 155, 171, 205, 227, 272, 307, 335, 363, 482, 536, 618, 746, 792, 863, 891, 925, 986, 1008, 1031, 1114, 1141, 1186, 1217, 1222, 1282, 1310, 1369, 1389, 1420, 1481, 1490, 1498, 1506, 1688, 1754, 1780, 3007, 3068, 3078, 3151, 3157, 3189, 3223, 3838
Zero-point energy: 363.4 kJ/mol
Entropy at 298.15 K (vibrations below 60 cm^-1 counted as 60): 435.9 J/(mol K)
Rotational constants (GHz): 3.423, 0.578, 0.499